Conformers, calculated (isolated molecules, atoms numbered as in the SMILES, hydrogens last, from a machine-learned potential, ±0.4 kJ/mol):

**CP(C)N([C@H]1CC[C@H]1CN)[C@@]1(Cl)C[C@H]1Br**

conformer	shape	energy above the lowest (kJ/mol)
1	C1-P2-N4-C5 -130°; P2-N4-C5-C6 -40°; C7-C8-C9-N10 -73°; C8-C9-N10-H30 -66°; P2-N4-C11-Cl12 -90°	0.0
2	C1-P2-N4-C5 37°; P2-N4-C5-C6 165°; C7-C8-C9-N10 168°; C8-C9-N10-H30 168°; P2-N4-C11-Cl12 -86°	0.2
3	C1-P2-N4-C5 67°; P2-N4-C5-C6 171°; C7-C8-C9-N10 -77°; C8-C9-N10-H30 173°; P2-N4-C11-Cl12 -85°	2.5
4	C1-P2-N4-C5 -114°; P2-N4-C5-C6 -172°; C7-C8-C9-N10 -75°; C8-C9-N10-H30 64°; P2-N4-C11-Cl12 -86°	5.8
5	C1-P2-N4-C5 -118°; P2-N4-C5-C6 -166°; C7-C8-C9-N10 52°; C8-C9-N10-H30 -64°; P2-N4-C11-Cl12 -85°	7.4

**CP(C)N(C=O)C(=O)c1ccccn1**

conformer	shape	energy above the lowest (kJ/mol)
1	C1-P2-N4-C5 46°; P2-N4-C5-O6 4°; P2-N4-C7-O8 149°; N4-C7-C9-C10 153°	0.0
2	C1-P2-N4-C5 -142°; P2-N4-C5-O6 -166°; P2-N4-C7-O8 35°; N4-C7-C9-C10 -150°	7.5
3	C1-P2-N4-C5 50°; P2-N4-C5-O6 -4°; P2-N4-C7-O8 -26°; N4-C7-C9-C10 159°	10.4

**CP(C)N(C/C(=N/O)c1c(NO)ccc(C#N)c1N)[Si](C)(C)C**

conformer	shape	energy above the lowest (kJ/mol)
1	C1-P2-N4-C5 -49°; P2-N4-C5-C6 -120°; N4-C5-C6-N7 -117°; C6-N7-O8-H32 178°; C5-C6-C9-C10 -106°; hydrogen bond N11-H···O8 2.20 Å	0.0
2	C1-P2-N4-C5 48°; P2-N4-C5-C6 -99°; N4-C5-C6-N7 -1°; C6-N7-O8-H32 178°; C5-C6-C9-C10 -105°; hydrogen bond N11-H···O8 2.22 Å	2.2
3	C1-P2-N4-C5 54°; P2-N4-C5-C6 99°; N4-C5-C6-N7 7°; C6-N7-O8-H32 -176°; C5-C6-C9-C10 -66°; hydrogen bond N19-H···O8 2.21 Å	11.0
4	C1-P2-N4-C5 51°; P2-N4-C5-C6 108°; N4-C5-C6-N7 -119°; C6-N7-O8-H32 -176°; C5-C6-C9-C10 -95°	14.9
5	C1-P2-N4-C5 -167°; P2-N4-C5-C6 110°; N4-C5-C6-N7 -121°; C6-N7-O8-H32 -177°; C5-C6-C9-C10 -84°	18.2

**CP(C)N(C/C(=N\O)c1c(NO)ccc(C#N)c1N)[Si](C)(C)C**

conformer	shape	energy above the lowest (kJ/mol)
1	C1-P2-N4-C5 -53°; P2-N4-C5-C6 94°; N4-C5-C6-N7 -119°; C6-N7-O8-H32 -180°; C5-C6-C9-C10 -100°	0.0
2	C1-P2-N4-C5 56°; P2-N4-C5-C6 -123°; N4-C5-C6-N7 -114°; C6-N7-O8-H32 179°; C5-C6-C9-C10 -81°	2.8
3	C1-P2-N4-C5 -55°; P2-N4-C5-C6 119°; N4-C5-C6-N7 128°; C6-N7-O8-H32 -176°; C5-C6-C9-C10 -84°; hydrogen bond O12-H···N7 2.29 Å	19.7
4	C1-P2-N4-C5 114°; P2-N4-C5-C6 65°; N4-C5-C6-N7 38°; C6-N7-O8-H32 -13°; C5-C6-C9-C10 -115°; hydrogen bond N11-H···N7 2.14 Å	23.4

**CP(C)N(C[C@H]1Cc2ncc3cnncc3c2S1)c1cccnn1**

conformer	shape	energy above the lowest (kJ/mol)
1	C1-P2-N4-C5 -56°; P2-N4-C5-C6 134°; N4-C5-C6-C7 -175°; P2-N4-C19-C20 -34°	0.0
2	C1-P2-N4-C5 -47°; P2-N4-C5-C6 -129°; N4-C5-C6-C7 -70°; P2-N4-C19-C20 47°	1.7
3	C1-P2-N4-C5 -54°; P2-N4-C5-C6 -101°; N4-C5-C6-C7 -159°; P2-N4-C19-C20 25°	2.8
4	C1-P2-N4-C5 -45°; P2-N4-C5-C6 -133°; N4-C5-C6-C7 57°; P2-N4-C19-C20 31°	4.9
5	C1-P2-N4-C5 -128°; P2-N4-C5-C6 -104°; N4-C5-C6-C7 67°; P2-N4-C19-C20 -176°	10.4

**CP(C)N(CCO)C(=O)[C@H]1CNC[C@](CO)(C(N)=O)C1**

conformer	shape	energy above the lowest (kJ/mol)
1	C1-P2-N4-C5 -54°; P2-N4-C5-C6 -108°; N4-C5-C6-O7 -102°; C5-C6-O7-H31 51°; P2-N4-C8-O9 174°; C8 on C10 equatorial; C15 on C14 equatorial; C17 on C14 axial; hydrogen bond O7-H···O9 1.92 Å; hydrogen bond O16-H···O19 1.92 Å; hydrogen bond N18-H···N12 2.01 Å	0.0
2	C1-P2-N4-C5 -57°; P2-N4-C5-C6 -106°; N4-C5-C6-O7 -180°; C5-C6-O7-H31 77°; P2-N4-C8-O9 -177°; C8 on C10 axial; C15 on C14 axial; C17 on C14 equatorial; hydrogen bond N18-H···O16 2.03 Å	5.1
3	C1-P2-N4-C5 -12°; P2-N4-C5-C6 -88°; N4-C5-C6-O7 81°; C5-C6-O7-H31 -179°; P2-N4-C8-O9 14°; C8 on C10 equatorial; C15 on C14 equatorial; C17 on C14 axial; hydrogen bond O16-H···O19 1.91 Å; hydrogen bond N18-H···N12 1.99 Å	7.0
4	C1-P2-N4-C5 -47°; P2-N4-C5-C6 100°; N4-C5-C6-O7 52°; C5-C6-O7-H31 30°; P2-N4-C8-O9 176°; C8 on C10 equatorial; C15 on C14 equatorial; C17 on C14 axial; hydrogen bond O7-H···O9 1.99 Å; hydrogen bond O16-H···O19 2.10 Å	12.5
5	C1-P2-N4-C5 -120°; P2-N4-C5-C6 65°; N4-C5-C6-O7 63°; C5-C6-O7-H31 -176°; P2-N4-C8-O9 -7°; C8 on C10 equatorial; C15 on C14 equatorial; C17 on C14 axial; hydrogen bond N12-H···O19 2.25 Å; hydrogen bond N18-H···O16 2.02 Å	15.7